Conformers, calculated (isolated molecules, atoms numbered as in the SMILES, hydrogens last, from a machine-learned potential, ±0.004 eV)

CC(=O)Nc1ccccc1/C=N/[C@H]1CC[C@@H](C#N)[C@H](Cl)NC1

| conformer | shape | ΔE (eV) |
| --- | --- | --- |
| 1 | C1-C2-N4-C5 177°; C2-N4-C5-C6 0°; C9-C10-C11-N12 180°; C11-N12-C13-C14 111°; hydrogen bond N4-H···N12 1.85 Å | 0.000 |
| 2 | C1-C2-N4-C5 -179°; C2-N4-C5-C6 -1°; C9-C10-C11-N12 -179°; C11-N12-C13-C14 120°; hydrogen bond N4-H···N12 1.86 Å | 0.021 |
| 3 | C1-C2-N4-C5 -179°; C2-N4-C5-C6 -1°; C9-C10-C11-N12 -179°; C11-N12-C13-C14 -119°; hydrogen bond N4-H···N12 1.85 Å | 0.056 |
| 4 | C1-C2-N4-C5 178°; C2-N4-C5-C6 2°; C9-C10-C11-N12 180°; C11-N12-C13-C14 -64°; hydrogen bond N4-H···N12 1.85 Å | 0.109 |
| 5 | C1-C2-N4-C5 -179°; C2-N4-C5-C6 -2°; C9-C10-C11-N12 -180°; C11-N12-C13-C14 -73°; hydrogen bond N4-H···N12 1.86 Å | 0.143 |

CC(=O)Nc1ccccc1/C=N\[C@H]1CC[C@H](C#N)[C@@H](Cl)NC1

| conformer | shape | ΔE (eV) |
| --- | --- | --- |
| 1 | C1-C2-N4-C5 177°; C2-N4-C5-C6 -12°; C9-C10-C11-N12 -60°; C11-N12-C13-C14 117° | 0.000 |
| 2 | C1-C2-N4-C5 -175°; C2-N4-C5-C6 -25°; C9-C10-C11-N12 -61°; C11-N12-C13-C14 -171° | 0.045 |
| 3 | C1-C2-N4-C5 -179°; C2-N4-C5-C6 -1°; C9-C10-C11-N12 -81°; C11-N12-C13-C14 144° | 0.196 |
| 4 | C1-C2-N4-C5 -179°; C2-N4-C5-C6 12°; C9-C10-C11-N12 68°; C11-N12-C13-C14 112° | 0.222 |
| 5 | C1-C2-N4-C5 -178°; C2-N4-C5-C6 14°; C9-C10-C11-N12 77°; C11-N12-C13-C14 131° | 0.231 |

O=[N+]([O-])CC[C@H](Cl)CCl

| conformer | shape | ΔE (eV) |
| --- | --- | --- |
| 1 | O1-N2-C4-C5 -83°; N2-C4-C5-C6 -67°; C4-C5-C6-Cl7 -65°; C5-C6-C8-Cl9 -66° | 0.000 |
| 2 | O1-N2-C4-C5 -91°; N2-C4-C5-C6 61°; C4-C5-C6-Cl7 177°; C5-C6-C8-Cl9 50° | 0.022 |
| 3 | O1-N2-C4-C5 96°; N2-C4-C5-C6 -177°; C4-C5-C6-Cl7 -63°; C5-C6-C8-Cl9 -66° | 0.024 |
| 4 | O1-N2-C4-C5 -116°; N2-C4-C5-C6 86°; C4-C5-C6-Cl7 63°; C5-C6-C8-Cl9 -61° | 0.044 |
| 5 | O1-N2-C4-C5 -90°; N2-C4-C5-C6 -178°; C4-C5-C6-Cl7 65°; C5-C6-C8-Cl9 -59° | 0.049 |

CC(C)[C@H]1C[C@H](N)CCC1=O

| conformer | shape | ΔE (eV) |
| --- | --- | --- |
| 1 | C1-C2-C4-C5 72°; C5-C6-N7-H23 61° | 0.000 |
| 2 | C1-C2-C4-C5 72°; C5-C6-N7-H23 -58° | 0.068 |
| 3 | C1-C2-C4-C5 -64°; C5-C6-N7-H23 -58° | 0.101 |
| 4 | C1-C2-C4-C5 172°; C5-C6-N7-H23 55° | 0.138 |
| 5 | C1-C2-C4-C5 71°; C5-C6-N7-H23 -60° | 0.147 |

CC(C)[C@H]1C[C@@H](N)CCC1=O

| conformer | shape | ΔE (eV) |
| --- | --- | --- |
| 1 | C1-C2-C4-C5 72°; C5-C6-N7-H23 -57° | 0.000 |
| 2 | C1-C2-C4-C5 72°; C5-C6-N7-H23 62° | 0.003 |
| 3 | C1-C2-C4-C5 -64°; C5-C6-N7-H23 -179° | 0.026 |
| 4 | C1-C2-C4-C5 -63°; C5-C6-N7-H23 -57° | 0.035 |
| 5 | C1-C2-C4-C5 -54°; C5-C6-N7-H23 -52° | 0.099 |

N[C@H]1CC[C@H](C(F)(F)OC(=O)c2cnn[nH]2)OC1

| conformer | shape | ΔE (eV) |
| --- | --- | --- |
| 1 | H19-N1-C2-C3 -50°; C4-C5-C6-F7 -44°; C5-C6-O9-C10 -51°; C6-O9-C10-O11 -8°; O9-C10-C12-C13 -3°; N1 on C2 equatorial; C6 on C5 equatorial | 0.000 |
| 2 | H19-N1-C2-C3 -62°; C4-C5-C6-F7 73°; C5-C6-O9-C10 -51°; C6-O9-C10-O11 -9°; O9-C10-C12-C13 175°; N1 on C2 equatorial; C6 on C5 equatorial | 0.003 |
| 3 | H19-N1-C2-C3 -64°; C4-C5-C6-F7 177°; C5-C6-O9-C10 -179°; C6-O9-C10-O11 -3°; O9-C10-C12-C13 -2°; N1 on C2 equatorial; C6 on C5 equatorial | 0.055 |
| 4 | H19-N1-C2-C3 -63°; C4-C5-C6-F7 -60°; C5-C6-O9-C10 179°; C6-O9-C10-O11 2°; O9-C10-C12-C13 1°; N1 on C2 equatorial; C6 on C5 equatorial | 0.058 |
| 5 | H19-N1-C2-C3 172°; C4-C5-C6-F7 -59°; C5-C6-O9-C10 180°; C6-O9-C10-O11 1°; O9-C10-C12-C13 0°; N1 on C2 equatorial; C6 on C5 equatorial | 0.082 |